# Bond strengths (calculated, isolated molecules, 298.15 K, some bonds left out, ±0.5 kcal/mol)

## C#CN1CCN(C(N)=O)CC1

bond: radicals formed; bond dissociation enthalpy (kcal/mol)
C-N: C#CN1CC[N]CC1 + N[C]=O; 88.5
C-H: C#CN1C[CH]N(C(N)=O)CC1 + hydrogen atom ([H]); 92.8
C-N: C#CN1CCN([C]=O)CC1 + amino radical ([NH2]); 94.7
C-H: C#CN1[CH]CN(C(N)=O)CC1 + hydrogen atom ([H]); 94.9
N-H: C#CN1CCN(C([NH])=O)CC1 + hydrogen atom ([H]); 106.6
C-H: [C]#CN1CCN(C(N)=O)CC1 + hydrogen atom ([H]); 113.5
C-N: [C]#C + NC(=O)N1CC[N]CC1; 114.0

## C#CN1CCN(CC)CC1

C-N: C#CN1CC[N]CC1 + ethyl radical ([CH2]C); 79.7
C-C: C#CN1CCN([CH2])CC1 + methyl radical ([CH3]); 81.4
C-H: C#CN1CCN([CH]C)CC1 + hydrogen atom ([H]); 91.9
C-H: C#CN1C[CH]N(CC)CC1 + hydrogen atom ([H]); 93.0
C-H: C#CN1[CH]CN(CC)CC1 + hydrogen atom ([H]); 93.9
C-H: C#CN1CCN(C[CH2])CC1 + hydrogen atom ([H]); 100.4
C-H: [C]#CN1CCN(CC)CC1 + hydrogen atom ([H]); 112.4
C-N: [C]#C + CCN1CC[N]CC1; 114.4

## C#CN1CCN(CN)CC1

C-N: C#CN1CC[N]CC1 + [CH2]N; 76.4
C-N: C#CN1CCN([CH2])CC1 + amino radical ([NH2]); 80.7
C-H: C#CN1CCN([CH]N)CC1 + hydrogen atom ([H]); 92.0
C-H: C#CN1C[CH]N(CN)CC1 + hydrogen atom ([H]); 93.0
C-H: C#CN1[CH]CN(CN)CC1 + hydrogen atom ([H]); 94.2
N-H: C#CN1CCN(C[NH])CC1 + hydrogen atom ([H]); 100.8
C-H: [C]#CN1CCN(CN)CC1 + hydrogen atom ([H]); 112.9
C-N: [C]#C + NCN1CC[N]CC1; 114.9

## C#CN1CCN(Cc2ccccc2)CC1

C-N: C#CN1CC[N]CC1 + benzyl radical ([CH2]c1ccccc1); 69.7
C-H: C#CN1CCN([CH]c2ccccc2)CC1 + hydrogen atom ([H]); 85.0
C-H: C#CN1C[CH]N(Cc2ccccc2)CC1 + hydrogen atom ([H]); 93.4
C-H: C#CN1[CH]CN(Cc2ccccc2)CC1 + hydrogen atom ([H]); 94.4
C-C: C#CN1CCN([CH2])CC1 + phenyl radical ([c]1ccccc1); 96.0
C-H: C#CN1CCN(Cc2c[c]ccc2)CC1 + hydrogen atom ([H]); 112.5
C-H: C#CN1CCN(Cc2cc[c]cc2)CC1 + hydrogen atom ([H]); 112.8
C-H: [C]#CN1CCN(Cc2ccccc2)CC1 + hydrogen atom ([H]); 113.2
C-H: C#CN1CCN(Cc2[c]cccc2)CC1 + hydrogen atom ([H]); 113.3
C-N: [C]#C + c1ccc(CN2CC[N]CC2)cc1; 115.2

## C#CN1CCN(F)CC1

F-N: C#CN1CC[N]CC1 + fluorine atom ([F]); 71.0
C-H: C#CN1[CH]CN(F)CC1 + hydrogen atom ([H]); 94.5
C-N: [C]#C + FN1CC[N]CC1; 114.2
C-H: [C]#CN1CCN(F)CC1 + hydrogen atom ([H]); 114.8

## C#CN1CCN(N)CC1

N-N: C#CN1CC[N]CC1 + amino radical ([NH2]); 63.9
N-H: C#CN1CCN([NH])CC1 + hydrogen atom ([H]); 82.2
C-H: C#CN1C[CH]N(N)CC1 + hydrogen atom ([H]); 94.0
C-H: C#CN1[CH]CN(N)CC1 + hydrogen atom ([H]); 94.3
C-H: [C]#CN1CCN(N)CC1 + hydrogen atom ([H]); 113.5
C-N: [C]#C + NN1CC[N]CC1; 115.1

## C#CN1CCN(NC(C)=O)CC1

N-N: C#CN1CC[N]CC1 + CC([NH])=O; 71.5
C-N: C#CN1CCN([NH])CC1 + acetyl radical (C[C]=O); 76.3
N-H: C#CN1CCN([N]C(C)=O)CC1 + hydrogen atom ([H]); 84.8
C-C: C#CN1CCN(N[C]=O)CC1 + methyl radical ([CH3]); 87.7
C-H: C#CN1[CH]CN(NC(C)=O)CC1 + hydrogen atom ([H]); 94.4
C-H: C#CN1C[CH]N(NC(C)=O)CC1 + hydrogen atom ([H]); 95.1
C-H: C#CN1CCN(NC([CH2])=O)CC1 + hydrogen atom ([H]); 98.3
C-H: [C]#CN1CCN(NC(C)=O)CC1 + hydrogen atom ([H]); 114.3
C-N: [C]#C + CC(=O)NN1CC[N]CC1; 115.2

## C#CN1CCN(OC(C)=O)CC1

N-O: C#CN1CC[N]CC1 + CC([O])=O; 54.2
C-O: C#CN1CCN([O])CC1 + acetyl radical (C[C]=O); 67.2
C-C: C#CN1CCN(O[C]=O)CC1 + methyl radical ([CH3]); 92.2
C-H: C#CN1[CH]CN(OC(C)=O)CC1 + hydrogen atom ([H]); 94.6
C-H: C#CN1C[CH]N(OC(C)=O)CC1 + hydrogen atom ([H]); 96.6
C-H: C#CN1CCN(OC([CH2])=O)CC1 + hydrogen atom ([H]); 98.5
C-H: [C]#CN1CCN(OC(C)=O)CC1 + hydrogen atom ([H]); 114.1
C-N: [C]#C + CC(=O)ON1CC[N]CC1; 115.0